# Computed bonds broken and formed (gas phase, 298.15 K, bond dissociation enthalpies in kJ/mol, from a machine-learned potential, ±2 kJ/mol)

N#Cc1nnncc1N + Cl → Nc1cnnnc1Cl + C#N
Broken: C-C in N#Cc1nnncc1N 518.4, Cl-H in Cl 431.1
Formed: C-Cl in Nc1cnnnc1Cl 382.5, C-H in C#N 528.3
ΔH = 949.5 - 910.8 = 38.7 kJ/mol

N#Cc1nnns1 + OO → N#CO + Oc1nnns1
Broken: C-C in N#Cc1nnns1 533.7, O-O in OO 209.5
Formed: C-O in N#CO 491.9, C-O in Oc1nnns1 484.2
ΔH = 743.2 - 976.1 = -232.9 kJ/mol

N#Cc1nnsn1 + OO → N#CO + Oc1nnsn1
Broken: C-C in N#Cc1nnsn1 541.3, O-O in OO 209.5
Formed: C-O in N#CO 491.9, C-O in Oc1nnsn1 497.8
ΔH = 750.8 - 989.7 = -238.9 kJ/mol